Computed conformers (isolated molecules, atoms numbered as in the SMILES, hydrogens last, ±0.1 kcal/mol)

CN(C)[C@H]1O[C@@H]1CN:

conformer,shape,energy above the lowest (kcal/mol)
1,C1-N2-C4-O5 -50°; O5-C6-C7-N8 76°; C6-C7-N8-H19 180°,0.00
2,C1-N2-C4-O5 -51°; O5-C6-C7-N8 69°; C6-C7-N8-H19 -54°,0.05
3,C1-N2-C4-O5 76°; O5-C6-C7-N8 -44°; C6-C7-N8-H19 177°,1.08
4,C1-N2-C4-O5 74°; O5-C6-C7-N8 68°; C6-C7-N8-H19 62°,1.31
5,C1-N2-C4-O5 77°; O5-C6-C7-N8 76°; C6-C7-N8-H19 180°,1.40

CN(C)[C@H]1O[C@@H]1Cl:

conformer,shape,energy above the lowest (kcal/mol)
1,C1-N2-C4-O5 75°,0.00
2,C1-N2-C4-O5 179°,0.10